**Enthalpies of homolysis, calculated (isolated molecules, 298.15 K, ±0.6 kcal/mol)**

**O=CCNS(=O)(=O)c1cccc(C(=O)O)c1**

bond	radicals formed	enthalpy of homolysis (kcal/mol)
N-S	[NH]CC=O + O=C(O)c1cccc([S](=O)=O)c1	74.0
C-C	[CH]=O + [CH2]NS(=O)(=O)c1cccc(C(=O)O)c1	78.0
C-H	O=C[CH]NS(=O)(=O)c1cccc(C(=O)O)c1 + [H]	80.4
C-N	[CH2]C=O + [NH]S(=O)(=O)c1cccc(C(=O)O)c1	81.9
C-S	O=CCN[S](=O)=O + O=C(O)c1c[c]ccc1	84.4
C-H	O=[C]CNS(=O)(=O)c1cccc(C(=O)O)c1 + [H]	89.9
N-H	O=CC[N]S(=O)(=O)c1cccc(C(=O)O)c1 + [H]	104.5
C-C	O=CCNS(=O)(=O)c1c[c]ccc1 + O=[C]O	105.8
O-H	[O]C(=O)c1cccc(S(=O)(=O)NCC=O)c1 + [H]	109.6
C-O	O=[C]c1cccc(S(=O)(=O)NCC=O)c1 + [OH]	109.7
C-H	O=CCNS(=O)(=O)c1c[c]cc(C(=O)O)c1 + [H]	113.0
C-H	O=CCNS(=O)(=O)c1cc[c]c(C(=O)O)c1 + [H]	113.6
C-H	O=CCNS(=O)(=O)c1[c]ccc(C(=O)O)c1 + [H]	114.8
C-H	O=CCNS(=O)(=O)c1[c]c(C(=O)O)ccc1 + [H]	115.3

**O=CCNS(=O)(=O)c1cccc(F)c1**

bond	radicals formed	enthalpy of homolysis (kcal/mol)
N-S	[NH]CC=O + O=[S](=O)c1cccc(F)c1	73.9
C-C	[CH]=O + [CH2]NS(=O)(=O)c1cccc(F)c1	78.0
C-H	O=C[CH]NS(=O)(=O)c1cccc(F)c1 + [H]	80.4
C-N	[CH2]C=O + [NH]S(=O)(=O)c1cccc(F)c1	81.8
C-S	O=CCN[S](=O)=O + Fc1c[c]ccc1	84.1
C-H	O=[C]CNS(=O)(=O)c1cccc(F)c1 + [H]	89.8
N-H	O=CC[N]S(=O)(=O)c1cccc(F)c1 + [H]	103.3
C-H	O=CCNS(=O)(=O)c1c[c]cc(F)c1 + [H]	112.9
C-H	O=CCNS(=O)(=O)c1[c]ccc(F)c1 + [H]	114.8
C-H	O=CCNS(=O)(=O)c1cc[c]c(F)c1 + [H]	115.1
C-H	O=CCNS(=O)(=O)c1[c]c(F)ccc1 + [H]	116.6
C-F	O=CCNS(=O)(=O)c1c[c]ccc1 + [F]	125.4

**O=CCNS(=O)(=O)c1cccc(O)c1**

bond	radicals formed	enthalpy of homolysis (kcal/mol)
N-S	[NH]CC=O + O=[S](=O)c1cccc(O)c1	73.9
C-C	[CH]=O + [CH2]NS(=O)(=O)c1cccc(O)c1	78.5
C-H	O=C[CH]NS(=O)(=O)c1cccc(O)c1 + [H]	80.5
C-N	[CH2]C=O + [NH]S(=O)(=O)c1cccc(O)c1	84.4
C-S	O=CCN[S](=O)=O + Oc1c[c]ccc1	85.3
O-H	[O]c1cccc(S(=O)(=O)NCC=O)c1 + [H]	89.0
C-H	O=[C]CNS(=O)(=O)c1cccc(O)c1 + [H]	90.3
N-H	O=CC[N]S(=O)(=O)c1cccc(O)c1 + [H]	103.8
C-O	O=CCNS(=O)(=O)c1c[c]ccc1 + [OH]	111.7
C-H	O=CCNS(=O)(=O)c1c[c]cc(O)c1 + [H]	112.7
C-H	O=CCNS(=O)(=O)c1cc[c]c(O)c1 + [H]	113.7
C-H	O=CCNS(=O)(=O)c1[c]c(O)ccc1 + [H]	114.7
C-H	O=CCNS(=O)(=O)c1[c]ccc(O)c1 + [H]	115.1

**O=CCNS(=O)(=O)c1ccccc1**

bond	radicals formed	enthalpy of homolysis (kcal/mol)
N-S	[NH]CC=O + O=[S](=O)c1ccccc1	74.1
C-C	[CH]=O + [CH2]NS(=O)(=O)c1ccccc1	78.6
C-H	O=C[CH]NS(=O)(=O)c1ccccc1 + [H]	80.7
C-N	[CH2]C=O + [NH]S(=O)(=O)c1ccccc1	82.2
C-S	O=CCN[S](=O)=O + [c]1ccccc1	85.4
C-H	O=[C]CNS(=O)(=O)c1ccccc1 + [H]	90.3
N-H	O=CC[N]S(=O)(=O)c1ccccc1 + [H]	103.5
C-H	O=CCNS(=O)(=O)c1cc[c]cc1 + [H]	113.1
C-H	O=CCNS(=O)(=O)c1c[c]ccc1 + [H]	113.1
C-H	O=CCNS(=O)(=O)c1[c]cccc1 + [H]	114.5

**O=Cc1cccc(S(=O)(=O)NCBr)c1**

bond	radicals formed	enthalpy of homolysis (kcal/mol)
C-Br	[CH2]NS(=O)(=O)c1cccc(C=O)c1 + [Br]	66.5
N-S	O=Cc1cccc([S](=O)=O)c1 + [NH]CBr	74.7
C-S	O=Cc1c[c]ccc1 + O=[S](=O)NCBr	85.1
C-H	O=[C]c1cccc(S(=O)(=O)NCBr)c1 + [H]	91.4
C-N	[NH]S(=O)(=O)c1cccc(C=O)c1 + [CH2]Br	92.6
C-H	O=Cc1cccc(S(=O)(=O)N[CH]Br)c1 + [H]	96.6
C-C	[CH]=O + O=S(=O)(NCBr)c1c[c]ccc1	98.6
N-H	O=Cc1cccc(S(=O)(=O)[N]CBr)c1 + [H]	105.2
C-H	O=Cc1c[c]cc(S(=O)(=O)NCBr)c1 + [H]	113.4
C-H	O=Cc1[c]ccc(S(=O)(=O)NCBr)c1 + [H]	114.0
C-H	O=Cc1[c]c(S(=O)(=O)NCBr)ccc1 + [H]	114.9
C-H	O=Cc1cc[c]c(S(=O)(=O)NCBr)c1 + [H]	115.0

**O=Cc1cccc(S(=O)(=O)NCC(=O)O)c1**

bond	radicals formed	enthalpy of homolysis (kcal/mol)
N-S	O=Cc1cccc([S](=O)=O)c1 + [NH]CC(=O)O	73.3
C-S	O=Cc1c[c]ccc1 + O=C(O)CN[S](=O)=O	83.7
C-H	O=Cc1cccc(S(=O)(=O)N[CH]C(=O)O)c1 + [H]	84.6
C-C	[CH2]NS(=O)(=O)c1cccc(C=O)c1 + O=[C]O	86.3
C-N	[NH]S(=O)(=O)c1cccc(C=O)c1 + [CH2]C(=O)O	86.8
C-H	O=[C]c1cccc(S(=O)(=O)NCC(=O)O)c1 + [H]	90.0
C-C	[CH]=O + O=C(O)CNS(=O)(=O)c1c[c]ccc1	97.3
N-H	O=Cc1cccc(S(=O)(=O)[N]CC(=O)O)c1 + [H]	104.2
C-O	O=[C]CNS(=O)(=O)c1cccc(C=O)c1 + [OH]	109.0
O-H	[O]C(=O)CNS(=O)(=O)c1cccc(C=O)c1 + [H]	110.4
C-H	O=Cc1c[c]cc(S(=O)(=O)NCC(=O)O)c1 + [H]	113.4
C-H	O=Cc1[c]c(S(=O)(=O)NCC(=O)O)ccc1 + [H]	113.5
C-H	O=Cc1cc[c]c(S(=O)(=O)NCC(=O)O)c1 + [H]	113.8
C-H	O=Cc1[c]ccc(S(=O)(=O)NCC(=O)O)c1 + [H]	114.1